# Conformers (computed, isolated molecules, atoms numbered as in the SMILES, hydrogens last, machine-learned potential, ±0.4 kJ/mol)

## COCCCC=O

conformer: shape | ΔE (kJ/mol)
1: C1-O2-C3-C4 -179°; O2-C3-C4-C5 59°; C3-C4-C5-C6 71°; C4-C5-C6-O7 5° | 0.00
2: C1-O2-C3-C4 -180°; O2-C3-C4-C5 -60°; C3-C4-C5-C6 -177°; C4-C5-C6-O7 1° | 1.33
3: C1-O2-C3-C4 172°; O2-C3-C4-C5 -65°; C3-C4-C5-C6 65°; C4-C5-C6-O7 -138° | 2.98
4: C1-O2-C3-C4 179°; O2-C3-C4-C5 -62°; C3-C4-C5-C6 175°; C4-C5-C6-O7 119° | 4.93
5: C1-O2-C3-C4 177°; O2-C3-C4-C5 175°; C3-C4-C5-C6 71°; C4-C5-C6-O7 4° | 5.46

## COCCCCCl

1: C1-O2-C3-C4 -179°; O2-C3-C4-C5 -53°; C3-C4-C5-C6 -53°; C4-C5-C6-Cl7 -59° | 0.00
2: C1-O2-C3-C4 -179°; O2-C3-C4-C5 62°; C3-C4-C5-C6 -178°; C4-C5-C6-Cl7 -65° | 0.49
3: C1-O2-C3-C4 -180°; O2-C3-C4-C5 -61°; C3-C4-C5-C6 -174°; C4-C5-C6-Cl7 -64° | 3.24
4: C1-O2-C3-C4 -178°; O2-C3-C4-C5 -72°; C3-C4-C5-C6 69°; C4-C5-C6-Cl7 177° | 4.15
5: C1-O2-C3-C4 -180°; O2-C3-C4-C5 180°; C3-C4-C5-C6 180°; C4-C5-C6-Cl7 -179° | 4.37

## COCCCOC(C)=O

1: C1-O2-C3-C4 -179°; O2-C3-C4-C5 63°; C3-C4-C5-O6 62°; C4-C5-O6-C7 82°; C5-O6-C7-C8 180° | 0.00
2: C1-O2-C3-C4 -171°; O2-C3-C4-C5 76°; C3-C4-C5-O6 -66°; C4-C5-O6-C7 92°; C5-O6-C7-C8 -172° | 0.40
3: C1-O2-C3-C4 180°; O2-C3-C4-C5 -60°; C3-C4-C5-O6 -178°; C4-C5-O6-C7 81°; C5-O6-C7-C8 -179° | 1.17
4: C1-O2-C3-C4 -180°; O2-C3-C4-C5 63°; C3-C4-C5-O6 177°; C4-C5-O6-C7 -176°; C5-O6-C7-C8 -180° | 2.90
5: C1-O2-C3-C4 180°; O2-C3-C4-C5 177°; C3-C4-C5-O6 68°; C4-C5-O6-C7 -97°; C5-O6-C7-C8 -180° | 4.20

## COCCCSC

1: C1-O2-C3-C4 -177°; O2-C3-C4-C5 62°; C3-C4-C5-S6 65°; C4-C5-S6-C7 71° | 0.00
2: C1-O2-C3-C4 -179°; O2-C3-C4-C5 -59°; C3-C4-C5-S6 -61°; C4-C5-S6-C7 96° | 1.09
3: C1-O2-C3-C4 178°; O2-C3-C4-C5 -61°; C3-C4-C5-S6 -68°; C4-C5-S6-C7 177° | 1.89
4: C1-O2-C3-C4 -179°; O2-C3-C4-C5 63°; C3-C4-C5-S6 178°; C4-C5-S6-C7 71° | 1.90
5: C1-O2-C3-C4 -179°; O2-C3-C4-C5 60°; C3-C4-C5-S6 179°; C4-C5-S6-C7 -71° | 2.15

## COCCCc1ccc(C)cc1

1: C1-O2-C3-C4 177°; O2-C3-C4-C5 -58°; C3-C4-C5-C6 -58°; C4-C5-C6-C7 98° | 0.00
2: C1-O2-C3-C4 176°; O2-C3-C4-C5 -58°; C3-C4-C5-C6 -59°; C4-C5-C6-C7 -80° | 0.07
3: C1-O2-C3-C4 -177°; O2-C3-C4-C5 58°; C3-C4-C5-C6 59°; C4-C5-C6-C7 -96° | 0.11
4: C1-O2-C3-C4 -180°; O2-C3-C4-C5 61°; C3-C4-C5-C6 179°; C4-C5-C6-C7 -93° | 3.73
5: C1-O2-C3-C4 -178°; O2-C3-C4-C5 -178°; C3-C4-C5-C6 -62°; C4-C5-C6-C7 109° | 5.12

## COCCCc1ccc(OC)cc1

1: C1-O2-C3-C4 -177°; O2-C3-C4-C5 58°; C3-C4-C5-C6 58°; C4-C5-C6-C7 -99°; C8-C9-O10-C11 0° | 0.00
2: C1-O2-C3-C4 -177°; O2-C3-C4-C5 58°; C3-C4-C5-C6 58°; C4-C5-C6-C7 81°; C8-C9-O10-C11 -1° | 0.18
3: C1-O2-C3-C4 -179°; O2-C3-C4-C5 62°; C3-C4-C5-C6 178°; C4-C5-C6-C7 87°; C8-C9-O10-C11 0° | 3.86
4: C1-O2-C3-C4 179°; O2-C3-C4-C5 63°; C3-C4-C5-C6 -179°; C4-C5-C6-C7 78°; C8-C9-O10-C11 180° | 3.92
5: C1-O2-C3-C4 178°; O2-C3-C4-C5 178°; C3-C4-C5-C6 62°; C4-C5-C6-C7 69°; C8-C9-O10-C11 179° | 5.13